Reaction enthalpies from bond strengths, computed (isolated molecules, 298.15 K, bond dissociation enthalpies in kJ/mol, ±2 kJ/mol)

CS(=O)(=O)CCN + ClCl (chlorine) → Cl (hydrogen chloride) + CS(=O)(=O)CC(N)Cl; broken H-C in CS(=O)(=O)CCN 370, Cl-Cl in ClCl (chlorine) 242; formed H-Cl in Cl (hydrogen chloride) 431, C-Cl in CS(=O)(=O)CC(N)Cl 323; ΔH 612 - 754 = -142 kJ/mol